Reaction enthalpies from bond strengths, computed (isolated molecules, 298.15 K, bond dissociation enthalpies in kJ/mol, machine-learned potential, ±2 kJ/mol):

O=[N+]([O-])c1ccc(CC=S)cc1 + OO → O=[N+]([O-])c1ccc(CO)cc1 + OC=S; broken C-C in O=[N+]([O-])c1ccc(CC=S)cc1 299, O-O in OO 210; formed C-O in O=[N+]([O-])c1ccc(CO)cc1 336, C-O in OC=S 436; ΔH 509 - 772 = -263 kJ/mol